**Enthalpies of isomers (computed, gas phase, 298.15 K, ±1.2 kJ/mol)**

C15H14O:

isomer	enthalpy above the lowest of these (kJ/mol)
C#C/C=C/C=C\C=C/c1ccc(OC)cc1	17.4
C#C/C=C/C=C/C=C\c1ccc(OC)cc1	10.6
C#C/C=C/C=C\C=C\c1ccc(OC)cc1	6.2
C#C/C=C/C=C/C=C/c1ccc(OC)cc1	0.0

C4H8N2O4S:

isomer	enthalpy above the lowest of these (kJ/mol)
C[S@](=O)[C@H](NC(N)=O)C(=O)O	9.3
C[S@](=O)[C@@H](NC(N)=O)C(=O)O	0.0

C3H7ClFN:

isomer	enthalpy above the lowest of these (kJ/mol)
CN(C)[C@H](F)Cl	18.1
N[C@H](CF)CCl	0.0

C14H29BrN2O3Si:

isomer	enthalpy above the lowest of these (kJ/mol)
CC(C)(C[Si](C)(C)C)O/N=C\[C@H](O)C[C@H]1N[C@H](Br)C[C@@H]1O	8.9
CC(C)(C[Si](C)(C)C)O/N=C\[C@H](O)C[C@H]1N[C@H](Br)C[C@H]1O	3.7
CC(C)(C[Si](C)(C)C)O/N=C/[C@H](O)C[C@H]1N[C@H](Br)C[C@H]1O	3.5
CC(C)(C[Si](C)(C)C)O/N=C/[C@H](O)C[C@@H]1N[C@@H](Br)C[C@H]1O	0.0

C6H5Cl:

isomer	enthalpy above the lowest of these (kJ/mol)
CC#CC=C=CCl	329.2
Clc1ccccc1 (chlorobenzene)	0.0

C15H28OSSi:

isomer	enthalpy above the lowest of these (kJ/mol)
C[Si](C)(C)[C@H]1CCCC[C@@H]2OCS[C@]23CCC[C@@H]13	12.4
C[Si](C)(C)[C@H]1CCCC[C@H]2OCS[C@@]23CCC[C@H]13	6.1
C[Si](C)(C)[C@H]1CCCC[C@H]2OCS[C@]23CCC[C@H]13	0.2
C[Si](C)(C)[C@H]1CCCC[C@H]2OCS[C@@]23CCC[C@@H]13	0.0

C5H10N2OS:

isomer	enthalpy above the lowest of these (kJ/mol)
ONC(=S)NC1CCC1	173.5
C[S@](=O)/C=C/C=N/CN	161.2
C1N[C@H]2CSN[C@@H]2CO1	76.0
CN(C)[C@H]1C(=O)N[C@H]1S	56.2
C=C[C@H](N)C(=O)NCS	0.0

C15H13NOS:

isomer	enthalpy above the lowest of these (kJ/mol)
C[S@](=O)[C@H](c1ccccc1)c1ccc(C#N)cc1	0.1
C[S@](=O)[C@@H](c1ccccc1)c1ccc(C#N)cc1	0.0